# Tautomers (calculated, gas phase, 298.15 K, from a machine-learned potential, ±0.3 kcal/mol)

tautomer A: tautomer B | ΔH (A to B) (kcal/mol) | ΔG (A to B) (kcal/mol)
- CC(O)=NC=CN: CC(=O)NC=CN | -9.7 | -9.3
- CC(O)=NCC=N: CC(=O)NC=CN | -12.9 | -13.6
- C=C(O)NC=CN: CC(=O)NC=CN | -24.6 | -24.4
- CC(=O)NCC=N: CC(=O)NC=CN | 0.6 | 1.4